**Deprotonation enthalpies of Nc1ccncc1S (computed, gas phase, 298.15 K, machine-learned potential, ±0.02 eV)**

| ion formed | atom | deprotonation enthalpy (eV) |
| --- | --- | --- |
| Nc1ccncc1[S-] | S | 14.434 |
| [NH-]c1ccncc1S | N | 15.256 |